# Computed bond dissociation enthalpies of CC(=O)NC=C=Cc1ccccc1 (gas phase, 298.15 K, machine-learned potential, ±2 kJ/mol)

{"bond": "C-N", "radicals_formed": "CC([NH])=O + [CH]=C=Cc1ccccc1", "bond_dissociation_enthalpy_kj_per_mol": 335}
{"bond": "C-H", "radicals_formed": "CC(=O)NC=C=[C]c1ccccc1 + hydrogen atom ([H])", "bond_dissociation_enthalpy_kj_per_mol": 346}
{"bond": "C-N", "radicals_formed": "acetyl radical (C[C]=O) + [NH]C=C=Cc1ccccc1", "bond_dissociation_enthalpy_kj_per_mol": 348}
{"bond": "C-H", "radicals_formed": "CC(=O)N[C]=C=Cc1ccccc1 + hydrogen atom ([H])", "bond_dissociation_enthalpy_kj_per_mol": 360}
{"bond": "C-C", "radicals_formed": "methyl radical ([CH3]) + O=[C]NC=C=Cc1ccccc1", "bond_dissociation_enthalpy_kj_per_mol": 372}
{"bond": "C-C", "radicals_formed": "[CH]=C=CNC(C)=O + phenyl radical ([c]1ccccc1)", "bond_dissociation_enthalpy_kj_per_mol": 383}
{"bond": "N-H", "radicals_formed": "CC(=O)[N]C=C=Cc1ccccc1 + hydrogen atom ([H])", "bond_dissociation_enthalpy_kj_per_mol": 400}
{"bond": "C-H", "radicals_formed": "[CH2]C(=O)NC=C=Cc1ccccc1 + hydrogen atom ([H])", "bond_dissociation_enthalpy_kj_per_mol": 410}
{"bond": "C-H", "radicals_formed": "CC(=O)NC=C=Cc1c[c]ccc1 + hydrogen atom ([H])", "bond_dissociation_enthalpy_kj_per_mol": 471}
{"bond": "C-H", "radicals_formed": "CC(=O)NC=C=Cc1[c]cccc1 + hydrogen atom ([H])", "bond_dissociation_enthalpy_kj_per_mol": 473}
{"bond": "C-H", "radicals_formed": "CC(=O)NC=C=Cc1cc[c]cc1 + hydrogen atom ([H])", "bond_dissociation_enthalpy_kj_per_mol": 473}